Computed conformers (isolated molecules, atoms numbered as in the SMILES, hydrogens last, machine-learned potential, ±0.4 kJ/mol)

Oc1nc(C2CC2)co1

conformer,shape,relative energy (kJ/mol)
1,H10-O1-C2-N3 0°; N3-C4-C5-C6 -161°,0.0
2,H10-O1-C2-N3 0°; N3-C4-C5-C6 143°,4.2
3,H10-O1-C2-N3 -180°; N3-C4-C5-C6 -92°,9.4

CON1CCN(C(F)(F)F)CC1

conformer,shape,relative energy (kJ/mol)
1,C1-O2-N3-C4 -122°; C5-N6-C7-F8 177°; O2 on N3 axial; C7 on N6 equatorial,0.0
2,C1-O2-N3-C4 -112°; C5-N6-C7-F8 -63°; O2 on N3 axial; C7 on N6 equatorial,0.1
3,C1-O2-N3-C4 139°; C5-N6-C7-F8 49°,27.4

N#CCC[SiH2]C(=O)O

conformer,shape,relative energy (kJ/mol)
1,C2-C3-C4-Si5 63°; C3-C4-Si5-C6 61°; C4-Si5-C6-O7 -4°; Si5-C6-O8-H15 179°,0.0
2,C2-C3-C4-Si5 178°; C3-C4-Si5-C6 63°; C4-Si5-C6-O7 -11°; Si5-C6-O8-H15 179°,0.7
3,C2-C3-C4-Si5 -178°; C3-C4-Si5-C6 -64°; C4-Si5-C6-O7 -170°; Si5-C6-O8-H15 180°,4.2
4,C2-C3-C4-Si5 64°; C3-C4-Si5-C6 66°; C4-Si5-C6-O7 163°; Si5-C6-O8-H15 -179°,4.8
5,C2-C3-C4-Si5 60°; C3-C4-Si5-C6 167°; C4-Si5-C6-O7 -5°; Si5-C6-O8-H15 179°,5.2